**Conformers of COC/C=C\C=C\CO, computed (isolated molecules, atoms numbered as in the SMILES, hydrogens last, ±0.4 kJ/mol)**

| conformer | shape | energy above the lowest (kJ/mol) |
| --- | --- | --- |
| 1 | C1-O2-C3-C4 71°; O2-C3-C4-C5 -122°; C4-C5-C6-C7 180°; C6-C7-C8-O9 -119°; C7-C8-O9-H21 55° | 0.0 |
| 2 | C1-O2-C3-C4 -71°; O2-C3-C4-C5 121°; C4-C5-C6-C7 179°; C6-C7-C8-O9 -122°; C7-C8-O9-H21 55° | 0.1 |
| 3 | C1-O2-C3-C4 -177°; O2-C3-C4-C5 -131°; C4-C5-C6-C7 -179°; C6-C7-C8-O9 6°; C7-C8-O9-H21 63° | 2.3 |
| 4 | C1-O2-C3-C4 -68°; O2-C3-C4-C5 -33°; C4-C5-C6-C7 179°; C6-C7-C8-O9 -119°; C7-C8-O9-H21 56° | 2.7 |
| 5 | C1-O2-C3-C4 67°; O2-C3-C4-C5 40°; C4-C5-C6-C7 -180°; C6-C7-C8-O9 -121°; C7-C8-O9-H21 55° | 2.9 |